Conformers, computed (gas phase, atoms numbered as in the SMILES, hydrogens last, ±0.1 kcal/mol)

C=C[C@H]1C[C@H]1/C=C/c1ccc(F)cc1

conformer: shape | relative energy (kcal/mol)
- 1: C1-C2-C3-C4 149°; C4-C5-C6-C7 -150°; C6-C7-C8-C9 -13° | 0.00
- 2: C1-C2-C3-C4 21°; C4-C5-C6-C7 -145°; C6-C7-C8-C9 8° | 0.13
- 3: C1-C2-C3-C4 20°; C4-C5-C6-C7 -147°; C6-C7-C8-C9 -17° | 0.22
- 4: C1-C2-C3-C4 145°; C4-C5-C6-C7 -23°; C6-C7-C8-C9 167° | 0.28

CN(c1ccc2cscc2c1S(C)(=O)=O)C1CCCCCC1

- 1: C1-N2-C3-C4 40°; C10-C11-S12-C13 -119°; C1-N2-C16-C17 -62° | 0.00
- 2: C1-N2-C3-C4 -76°; C10-C11-S12-C13 -123°; C1-N2-C16-C17 164° | 1.22
- 3: C1-N2-C3-C4 -60°; C10-C11-S12-C13 123°; C1-N2-C16-C17 157° | 1.40
- 4: C1-N2-C3-C4 -64°; C10-C11-S12-C13 124°; C1-N2-C16-C17 174° | 1.59
- 5: C1-N2-C3-C4 -68°; C10-C11-S12-C13 131°; C1-N2-C16-C17 -178° | 1.85

CCC=C=COC(C)=O

- 1: C1-C2-C3-C4 -119°; C4-C5-O6-C7 178°; C5-O6-C7-C8 180° | 0.00
- 2: C1-C2-C3-C4 -117°; C4-C5-O6-C7 -178°; C5-O6-C7-C8 -180° | 0.01
- 3: C1-C2-C3-C4 -122°; C4-C5-O6-C7 178°; C5-O6-C7-C8 179° | 0.03

C=C[C@H](O/C=C\CO)Oc1ccccc1

- 1: C1-C2-C3-O4 -18°; C2-C3-O4-C5 -74°; C3-O4-C5-C6 -143°; C5-C6-C7-O8 112°; C6-C7-O8-H24 -63° | 0.00
- 2: C1-C2-C3-O4 -111°; C2-C3-O4-C5 -64°; C3-O4-C5-C6 161°; C5-C6-C7-O8 -122°; C6-C7-O8-H24 57° | 1.68
- 3: C1-C2-C3-O4 -15°; C2-C3-O4-C5 -68°; C3-O4-C5-C6 169°; C5-C6-C7-O8 59°; C6-C7-O8-H24 -55° | 1.71
- 4: C1-C2-C3-O4 -116°; C2-C3-O4-C5 81°; C3-O4-C5-C6 159°; C5-C6-C7-O8 116°; C6-C7-O8-H24 -58° | 2.44
- 5: C1-C2-C3-O4 -5°; C2-C3-O4-C5 171°; C3-O4-C5-C6 169°; C5-C6-C7-O8 113°; C6-C7-O8-H24 -55° | 2.47

c1ccc(OC[C@H]2CCNC2)cc1

- 1: C3-C4-O5-C6 -180°; C4-O5-C6-C7 -180°; O5-C6-C7-C8 -62° | 0.00
- 2: C3-C4-O5-C6 179°; C4-O5-C6-C7 -177°; O5-C6-C7-C8 62° | 0.31
- 3: C3-C4-O5-C6 179°; C4-O5-C6-C7 179°; O5-C6-C7-C8 -178° | 0.45
- 4: C3-C4-O5-C6 -180°; C4-O5-C6-C7 -179°; O5-C6-C7-C8 69° | 0.76
- 5: C3-C4-O5-C6 178°; C4-O5-C6-C7 -177°; O5-C6-C7-C8 68° | 0.77

CC(=O)[C@]1(C)C[C@H](OCCC(N)=O)SC[C@H]1N

- 1: C1-C2-C4-C5 -91°; C6-C7-O8-C9 165°; C7-O8-C9-C10 -171°; O8-C9-C10-C11 72°; C9-C10-C11-N12 -74°; C2 on C4 axial; C5 on C4 equatorial; O8 on C7 axial; N17 on C16 axial; hydrogen bond N12-H···O3 2.10 Å | 0.00
- 2: C1-C2-C4-C5 -105°; C6-C7-O8-C9 167°; C7-O8-C9-C10 -179°; O8-C9-C10-C11 72°; C9-C10-C11-N12 -41°; hydrogen bond N12-H···O8 2.16 Å | 1.30
- 3: C1-C2-C4-C5 66°; C6-C7-O8-C9 159°; C7-O8-C9-C10 -100°; O8-C9-C10-C11 60°; C9-C10-C11-N12 85°; C2 on C4 axial; C5 on C4 equatorial; O8 on C7 axial; N17 on C16 axial | 1.79
- 4: C1-C2-C4-C5 -98°; C6-C7-O8-C9 168°; C7-O8-C9-C10 -176°; O8-C9-C10-C11 -178°; C9-C10-C11-N12 -165°; C2 on C4 axial; C5 on C4 equatorial; O8 on C7 axial; N17 on C16 axial | 4.57
- 5: C1-C2-C4-C5 -101°; C6-C7-O8-C9 74°; C7-O8-C9-C10 166°; O8-C9-C10-C11 57°; C9-C10-C11-N12 -86°; C2 on C4 axial; C5 on C4 equatorial; O8 on C7 axial; N17 on C16 axial | 4.91